Computed enthalpies of homolysis of CS(=O)(=O)c1oc(-c2ccccc2)cc1[N+](=O)[O-] (gas phase, 298.15 K, machine-learned potential, ±0.7 kcal/mol):

bond: radicals formed; enthalpy of homolysis (kcal/mol)
C-S: methyl radical ([CH3]) + O=[N+]([O-])c1cc(-c2ccccc2)oc1[S](=O)=O; 74.5
C-S: C[S](=O)=O + O=[N+]([O-])c1[c]oc(-c2ccccc2)c1; 83.4
C-C: CS(=O)(=O)c1o[c]cc1[N+](=O)[O-] + phenyl radical ([c]1ccccc1); 130.1
C-H: [CH2]S(=O)(=O)c1oc(-c2ccccc2)cc1[N+](=O)[O-] + hydrogen atom ([H]); 103.9
C-H: CS(=O)(=O)c1oc(-c2[c]cccc2)cc1[N+](=O)[O-] + hydrogen atom ([H]); 113.1
C-H: CS(=O)(=O)c1oc(-c2c[c]ccc2)cc1[N+](=O)[O-] + hydrogen atom ([H]); 113.2
C-H: CS(=O)(=O)c1oc(-c2cc[c]cc2)cc1[N+](=O)[O-] + hydrogen atom ([H]); 113.3
C-H: CS(=O)(=O)c1oc(-c2ccccc2)[c]c1[N+](=O)[O-] + hydrogen atom ([H]); 122.3
C-N: CS(=O)(=O)c1[c]cc(-c2ccccc2)o1 + O=[N+][O-]; 73.3